## Computed conformers (isolated molecules, atoms numbered as in the SMILES, hydrogens last, from a machine-learned potential, ±0.1 kcal/mol)

### O=C(Nc1ncco1)[C@H]1CCC[C@@H]2NCN[C@@H]2C1

conformer: shape | relative energy (kcal/mol)
1: O1-C2-N3-C4 170°; C2-N3-C4-N5 -1°; O1-C2-C9-C10 -22° | 0.00
2: O1-C2-N3-C4 -174°; C2-N3-C4-N5 -1°; O1-C2-C9-C10 -97° | 0.62
3: O1-C2-N3-C4 -174°; C2-N3-C4-N5 -7°; O1-C2-C9-C10 -99° | 1.86
4: O1-C2-N3-C4 -6°; C2-N3-C4-N5 -165°; O1-C2-C9-C10 -35° | 2.23
5: O1-C2-N3-C4 8°; C2-N3-C4-N5 159°; O1-C2-C9-C10 -90° | 2.82

### C[C@H]1C[C@H]2NCCC[C@]2(CC[C@H]2Cc3ncccc3O2)N1

1: C8-C9-C10-C11 -58°; C9-C10-C11-C12 -165°; C10-C11-C12-C13 -56°; C3 on C4 equatorial; C10 on C9 axial; N21 on C9 equatorial | 0.00
2: C8-C9-C10-C11 -54°; C9-C10-C11-C12 -166°; C10-C11-C12-C13 68°; C3 on C4 equatorial; C10 on C9 axial; N21 on C9 equatorial | 0.19
3: C8-C9-C10-C11 -61°; C9-C10-C11-C12 -169°; C10-C11-C12-C13 178°; C3 on C4 equatorial; C10 on C9 axial; N21 on C9 equatorial | 0.40
4: C8-C9-C10-C11 -56°; C9-C10-C11-C12 -164°; C10-C11-C12-C13 -55°; C3 on C4 equatorial; C10 on C9 axial; N21 on C9 equatorial | 0.54
5: C8-C9-C10-C11 -55°; C9-C10-C11-C12 -166°; C10-C11-C12-C13 69°; C3 on C4 equatorial; C10 on C9 axial; N21 on C9 equatorial | 1.18